Electron affinities of radicals (computed, isolated molecules, 298.15 K, from a machine-learned potential, ±2 kJ/mol):

radical: anion | electron affinity (kJ/mol)
CN(C)CC(O)CC[O]: CN(C)CC(O)CC[O-] | 242
CN(C)CC([O])CCO: CN(C)CC([O-])CCO | 250
[O]C(C=CC=O)C(F)(F)F: O=CC=CC([O-])C(F)(F)F | 320
C#CC[N]S(=O)(=O)c1cccc(Cl)c1: C#CC[N-]S(=O)(=O)c1cccc(Cl)c1 | 339
[C]#CCNS(=O)(=O)c1cccc(Cl)c1: [C-]#CCNS(=O)(=O)c1cccc(Cl)c1 | 361